Bonds broken and formed (calculated, isolated molecules, 298.15 K, bond dissociation enthalpies in kJ/mol, machine-learned potential, ±1.8 kJ/mol)

CC(C)(N)CS + hydrogen ([H][H]) → methanethiol (CS) + CC(C)N: ΔH -20.8 kJ/mol
  broken: C-C in CC(C)(N)CS 321.6, H-H in hydrogen ([H][H]) 435.4
  formed: C-H in methanethiol (CS) 396.7, C-H in CC(C)N 381.1